Calculated bonds broken and formed (isolated molecules, 298.15 K, bond dissociation enthalpies in kJ/mol, ±2 kJ/mol)

C=CCCOCC(C)C + chlorine, ClCl -> C=CCC(Cl)OCC(C)C + hydrogen chloride, Cl
Broken: C-H in C=CCCOCC(C)C 398.3, Cl-Cl in chlorine, ClCl 242.0
Formed: C-Cl in C=CCC(Cl)OCC(C)C 356.0, H-Cl in hydrogen chloride, Cl 431.1
ΔH = 640.3 - 787.1 = -146.8 kJ/mol

CNC(=O)C(N)CO + chloromethane, CCl -> CNC(=O)C(C)N + OCCl
Broken: C-C in CNC(=O)C(N)CO 310.0, C-Cl in chloromethane, CCl 349.7
Formed: C-C in CNC(=O)C(C)N 311.3, C-Cl in OCCl 348.1
ΔH = 659.7 - 659.4 = 0.3 kJ/mol